Computed electron affinities of radicals (isolated molecules, 298.15 K, from a machine-learned potential, ±0.5 kcal/mol)

radical: anion, electron affinity (kcal/mol)
CS(=O)(=O)c1nc([NH])co1: CS(=O)(=O)c1nc([NH-])co1, 46.5
CSc1coc(C[O])n1: CSc1coc(C[O-])n1, 55.3
[CH2]S(=O)(=O)c1nc(N)co1: [CH2-]S(=O)(=O)c1nc(N)co1, 61.8